**Calculated acidities of COCOc1cccc(S)c1 (gas phase, 298.15 K, machine-learned potential, ±0.02 eV)**

| ion formed | atom | deprotonation enthalpy (eV) |
| --- | --- | --- |
| COCOc1cccc([S-])c1 | S | 14.711 |